Geometry of CS[C@@H]1CCC[C@]1(C)NC(=O)[C@@H](CO)c1nnnc(F)c1O, C13H19FN4O3S (computed, isolated molecules, Å, at the energy minimum)

Rotational constants (GHz): 0.358, 0.216, 0.160

41
CS[C@@H]1CCC[C@]1(C)NC(=O)[C@@H](CO)c1nnnc(F)c1O C13H19FN4O3S
C -0.075 -4.179 0.642
S -0.616 -2.616 -0.069
C 0.914 -2.089 -0.880
C 2.173 -2.088 -0.004
C 3.092 -1.010 -0.630
C 2.272 -0.363 -1.759
C 0.810 -0.645 -1.398
C -0.162 -0.484 -2.554
N 0.415 0.188 -0.253
C 0.292 1.519 -0.279
O 0.551 2.225 -1.255
C -0.194 2.148 1.040
C -0.339 3.657 0.871
O -1.158 4.005 -0.242
C -1.394 1.416 1.592
N -1.065 0.393 2.407
N -1.964 -0.377 2.959
N -3.258 -0.163 2.728
C -3.611 0.810 1.935
F -4.905 0.966 1.732
C -2.727 1.683 1.291
O -3.221 2.623 0.500
H 0.705 -4.026 1.383
H -0.946 -4.611 1.128
H 0.272 -4.857 -0.136
H 1.075 -2.721 -1.757
H 1.909 -1.827 1.022
H 2.639 -3.071 0.023
H 4.018 -1.438 -1.009
H 3.366 -0.270 0.120
H 2.481 -0.848 -2.714
H 2.455 0.702 -1.879
H 0.126 -1.149 -3.368
H -0.152 0.541 -2.918
H -1.174 -0.740 -2.243
H 0.132 -0.289 0.594
H 0.598 1.973 1.773
H -0.802 4.093 1.754
H 0.650 4.094 0.744
H -0.680 3.641 -1.006
H -2.499 3.181 0.112